# Reaction energies (calculated, isolated molecules, 298.15 K, ±1.5 to 4 kJ/mol)

reaction	type	heat of reaction (kJ/mol)
FC(F)C=CC1CC1 + Br (hydrogen bromide) ⇌ FC(F)CC(Br)C1CC1	addition of hydrogen bromide to the C=C bond	-78.3
FC(F)C=CC1CC1 + O (water) ⇌ OC(CC1CC1)C(F)F	addition of water to the C=C bond	-47.2
FC=CCl + C=CC=C (1,3-butadiene) ⇌ FC1CC=CCC1Cl	Diels-Alder reaction with 1,3-butadiene	-194.9
FC=CCl + [H][H] (hydrogen) ⇌ FCCCl	hydrogenation of the C=C bond	-132.9
FC=Cc1ccccc1 + Br (hydrogen bromide) ⇌ FC(Br)Cc1ccccc1	addition of hydrogen bromide to the C=C bond	-64.1
FC=Cc1ccccc1 + O (water) ⇌ OC(CF)c1ccccc1	addition of water to the C=C bond	-36.9
FCC=CBr + ClCl (chlorine) ⇌ FC(Cl)C=CBr + Cl (hydrogen chloride)	chlorination of a saturated carbon	-125.5
FCC=CBr + C=CC=C (1,3-butadiene) ⇌ FCC1CC=CCC1Br	Diels-Alder reaction with 1,3-butadiene	-187.8
FCC=CC(F)(F)F + O (water) ⇌ OC(CF)CC(F)(F)F	addition of water to the C=C bond	-55.5
FCC=CC(F)(F)F + O (water) ⇌ OC(CCF)C(F)(F)F	addition of water to the C=C bond	-53.4
FCC=CC1CC1 + ClCl (chlorine) ⇌ FCC=CC1(Cl)CC1 + Cl (hydrogen chloride)	chlorination of a saturated carbon	-121.3
FCC=CC1CC1 + Br (hydrogen bromide) ⇌ FCC(Br)CC1CC1	addition of hydrogen bromide to the C=C bond	-71.3
FCC=CCCl + [H][H] (hydrogen) ⇌ FCCCCCl	hydrogenation of the C=C bond	-130.7
FCC=CCCl + C (methane) ⇌ CC=CCF + CCl (chloromethane)	exchange of groups with methane	11.2
Fc1ccc(C=CCCl)cc1 + Br (hydrogen bromide) ⇌ Fc1ccc(C(Br)CCCl)cc1	addition of hydrogen bromide to the C=C bond	-65.1
Fc1ccc(C=CCCl)cc1 + ClCl (chlorine) ⇌ Fc1ccc(C=CCCl)cc1Cl + Cl (hydrogen chloride)	chlorination of the aromatic ring	-111.0
Fc1ccc(C=CCl)cc1 + C=CC=C (1,3-butadiene) ⇌ Fc1ccc(C2CC=CCC2Cl)cc1	Diels-Alder reaction with 1,3-butadiene	-168.0
Fc1ccc(C=CCl)cc1 + O[N+](=O)[O-] (nitric acid) ⇌ O=[N+]([O-])c1cc(C=CCl)ccc1F + O (water)	nitration of the aromatic ring with nitric acid	-95.2
Fc1ccc(C=Cc2ccc(F)cc2)cc1 + [H][H] (hydrogen) ⇌ Fc1ccc(CCc2ccc(F)cc2)cc1	hydrogenation of the C=C bond	-103.0
Fc1ccc(C=Cc2ccc(F)cc2)cc1 + O[N+](=O)[O-] (nitric acid) ⇌ O=[N+]([O-])c1cc(F)ccc1C=Cc1ccc(F)cc1 + O (water)	nitration of the aromatic ring with nitric acid	-107.3
N#CC=CB(O)O + O (water) ⇌ NC(=O)C=CB(O)O	addition of water to the C≡N bond	-87.1
N#CC=CB(O)O + Cl (hydrogen chloride) ⇌ N#CC(Cl)CB(O)O	addition of hydrogen chloride to the C=C bond	-30.7
N#CC=CC(N)=O + C=CC=C (1,3-butadiene) ⇌ N#CC1CC=CCC1C(N)=O	Diels-Alder reaction with 1,3-butadiene	-167.0
N#CC=CC(N)=O + Br (hydrogen bromide) ⇌ N#CC(Br)CC(N)=O	addition of hydrogen bromide to the C=C bond	-48.0